Calculated tautomeric equilibria (isolated molecules, 298.15 K, machine-learned potential, ±1.7 kJ/mol)

tautomer A	tautomer B	ΔH (A to B) (kJ/mol)	ΔG (A to B) (kJ/mol)
CN=C(CN)CC(C)=O	CNC(=CC(C)=O)CN	-27	-28
CN=C(CN)CC(C)=O	C=C(O)CC(CN)=NC	41	48
CN=C(CN)CC(C)=O	C=C(O)C=C(CN)NC	48	55
CN=C(CN)CC(C)=O	CN=C(C=C(C)O)CN	-3	-1
CN=C(CO)CC(=O)O	CNC(=CC(=O)O)CO	-15	-14